Vibrations of CC(C)(C)[C@H]1C[C@H](C#N)CC[C@@H]1S(C)(=O)=O, C12H21NO2S, computed (gas phase, harmonic)

Harmonic vibrations (cm^-1): 44, 54, 60, 98, 124, 152, 182, 187, 220, 234, 239, 252, 277, 280, 295, 327, 331, 337, 378, 383, 390, 411, 446, 460, 493, 507, 526, 545, 589, 704, 714, 755, 772, 823, 850, 897, 914, 941, 946, 953, 960, 968, 974, 981, 1028, 1043, 1062, 1084, 1090, 1108, 1153, 1163, 1182, 1219, 1230, 1246, 1266, 1280, 1303, 1323, 1335, 1343, 1351, 1354, 1367, 1377, 1391, 1401, 1405, 1406, 1420, 1435, 1458, 1463, 1487, 1488, 1490, 1497, 1501, 1509, 1517, 1520, 1529, 2289, 3019, 3026, 3029, 3036, 3052, 3059, 3061, 3065, 3069, 3075, 3101, 3103, 3104, 3107, 3109, 3113, 3116, 3122, 3130, 3167, 3181
Zero-point energy: 201.5 kcal/mol
Entropy at 298.15 K (vibrations below 60 cm^-1 counted as 60): 544.0 J/(mol K)
Rotational constants (GHz): 0.549, 0.441, 0.303